**Electron affinities of radicals (computed, isolated molecules, 298.15 K, from a machine-learned potential, ±0.5 kcal/mol)**

| radical | anion | electron affinity (kcal/mol) |
| --- | --- | --- |
| CC#C[CH]C(=O)CC(O)C1CO1 | CC#C[CH-]C(=O)CC(O)C1CO1 | 56.7 |
| CC#CCC(=O)[CH]C(O)C1CO1 | CC#CCC(=O)[CH-]C(O)C1CO1 | 57.2 |
| CC#CCC(=O)CC([O])C1CO1 | CC#CCC(=O)CC([O-])C1CO1 | 66.5 |